Conformers of C=C(C)/C=C/C(=O)COC(C)=O (calculated, gas phase, atoms numbered as in the SMILES, hydrogens last, machine-learned potential, ±0.4 kJ/mol)

conformer: shape, relative energy (kJ/mol)
1: C1-C2-C4-C5 180°; C4-C5-C6-O7 0°; C5-C6-C8-O9 180°; C6-C8-O9-C10 -75°; C8-O9-C10-C11 173°, 0.00
2: C1-C2-C4-C5 -180°; C4-C5-C6-O7 -180°; C5-C6-C8-O9 -180°; C6-C8-O9-C10 74°; C8-O9-C10-C11 -171°, 0.46
3: C1-C2-C4-C5 180°; C4-C5-C6-O7 -7°; C5-C6-C8-O9 -16°; C6-C8-O9-C10 -72°; C8-O9-C10-C11 180°, 3.65
4: C1-C2-C4-C5 -179°; C4-C5-C6-O7 4°; C5-C6-C8-O9 29°; C6-C8-O9-C10 -170°; C8-O9-C10-C11 -179°, 6.06
5: C1-C2-C4-C5 -179°; C4-C5-C6-O7 -157°; C5-C6-C8-O9 31°; C6-C8-O9-C10 62°; C8-O9-C10-C11 -178°, 6.10